## Computed enthalpies of homolysis of O=[N+]([O-])c1ccncc1F (gas phase, 298.15 K, from a machine-learned potential, ±2 kJ/mol)

bond: radicals formed; enthalpy of homolysis (kJ/mol)
- C-F: O=[N+]([O-])c1[c]cncc1 + [F]; 508.7
- C-H: O=[N+]([O-])c1[c]cncc1F + [H]; 484.7
- C-H: O=[N+]([O-])c1c[c]ncc1F + [H]; 458.3
- C-H: O=[N+]([O-])c1ccn[c]c1F + [H]; 455.0
- C-N: O=[N+][O-] + Fc1[c]ccnc1; 276.8